## Enthalpies of isomers of C6H11NS2 (calculated, isolated molecules, 298.15 K, ±0.19 kcal/mol)

isomer                   ΔH relative to the lowest isomer listed (kcal/mol)
C1C[C@@H]2SCN[C@@H]2CS1  0.0
C1C[C@@H]2SCN[C@H]2CS1   0.7